Computed vibrations (isolated molecules, harmonic):

**C=C(C#CC)/C=C\c1ccco1, C11H10O**

Vibrational wavenumbers, cm⁻¹: 32, 34, 54, 78, 110, 168, 202, 239, 301, 319, 343, 427, 523, 587, 596, 607, 667, 688, 718, 749, 775, 803, 832, 882, 900, 911, 928, 975, 980, 1037, 1052, 1058, 1083, 1115, 1171, 1217, 1227, 1284, 1351, 1404, 1415, 1426, 1465, 1489, 1491, 1531, 1609, 1630, 1677, 2303, 3043, 3116, 3123, 3155, 3158, 3176, 3256, 3259, 3280, 3290
Zero-point energy: 109.1 kcal/mol
Entropy at 298.15 K (vibrations below 60 cm^-1 counted as 60): 455.9 J/(mol K)
Rotational constants (GHz): 1.281, 0.727, 0.506

**C=C(C#N)/C=C/C(N)=O, C6H6N2O**

Vibrational wavenumbers, cm⁻¹: 53, 97, 128, 143, 178, 185, 304, 315, 357, 497, 543, 604, 611, 654, 725, 754, 794, 885, 932, 949, 994, 1002, 1094, 1243, 1310, 1338, 1390, 1446, 1629, 1641, 1690, 1763, 2282, 3166, 3171, 3182, 3269, 3614, 3755
Zero-point energy: 69.6 kcal/mol
Entropy at 298.15 K (vibrations below 60 cm^-1 counted as 60): 401.7 J/(mol K)
Rotational constants (GHz): 3.261, 0.871, 0.687

**C=C(C#N)/C=C/CC#N, C7H6N2**

Vibrational wavenumbers, cm⁻¹: 48, 97, 130, 152, 204, 248, 310, 356, 382, 425, 593, 607, 671, 730, 800, 819, 890, 944, 969, 997, 1003, 1050, 1241, 1282, 1333, 1346, 1370, 1445, 1470, 1644, 1709, 2282, 2304, 3053, 3089, 3166, 3170, 3174, 3268
Zero-point energy: 69.7 kcal/mol
Entropy at 298.15 K (vibrations below 60 cm^-1 counted as 60): 394.2 J/(mol K)
Rotational constants (GHz): 3.530, 0.843, 0.683

**C=C(C#N)/C=C/CC(=O)O, C7H7NO2**

Vibrational wavenumbers, cm⁻¹: 27, 46, 71, 128, 160, 220, 260, 322, 341, 402, 518, 523, 591, 639, 653, 669, 731, 780, 835, 900, 933, 949, 989, 1007, 1117, 1157, 1211, 1294, 1323, 1332, 1343, 1413, 1446, 1459, 1643, 1711, 1825, 2282, 3044, 3100, 3161, 3165, 3175, 3267, 3772
Zero-point energy: 80.0 kcal/mol
Entropy at 298.15 K (vibrations below 60 cm^-1 counted as 60): 422.4 J/(mol K)
Rotational constants (GHz): 2.971, 0.573, 0.509

**C=C(C#N)/C=C\CC(=O)O, C7H7NO2**

Vibrational wavenumbers, cm⁻¹: 22, 34, 81, 104, 165, 245, 254, 313, 381, 454, 500, 539, 602, 630, 658, 719, 737, 748, 788, 923, 936, 953, 963, 1012, 1059, 1166, 1236, 1251, 1303, 1344, 1395, 1421, 1440, 1470, 1627, 1696, 1820, 2279, 3062, 3098, 3164, 3168, 3190, 3266, 3775
Zero-point energy: 80.0 kcal/mol
Entropy at 298.15 K (vibrations below 60 cm^-1 counted as 60): 420.1 J/(mol K)
Rotational constants (GHz): 2.772, 0.687, 0.553